## Proton affinities, computed (isolated molecules, 298.15 K, ±0.5 kcal/mol)

### COC(=O)c1ccc([N+](=O)[O-])s1

| ion formed | atom | proton affinity (kcal/mol) |
| --- | --- | --- |
| COC(=[OH+])c1ccc([N+](=O)[O-])s1 | O | 191.5 |
| C[OH+]C(=O)c1ccc([N+](=O)[O-])s1 | O | 170.3 |

### COC(=O)c1ccc([SiH3])s1

| ion formed | atom | proton affinity (kcal/mol) |
| --- | --- | --- |
| COC(=[OH+])c1ccc([SiH3])s1 | O | 203.1 |

### COCc1ccc(-c2ccccc2)s1

| ion formed | atom | proton affinity (kcal/mol) |
| --- | --- | --- |
| C[OH+]Cc1ccc(-c2ccccc2)s1 | O | 199.4 |